Conformers of CC(=O)Oc1cccc(S(=O)(=O)NCS)c1, computed (gas phase, atoms numbered as in the SMILES, hydrogens last, from a machine-learned potential, ±0.4 kJ/mol)

| conformer | shape | ΔE (kJ/mol) |
| --- | --- | --- |
| 1 | C1-C2-O4-C5 -180°; C2-O4-C5-C6 -59°; C8-C9-S10-O11 -37°; C9-S10-N13-C14 86°; S10-N13-C14-S15 85° | 0.0 |
| 2 | C1-C2-O4-C5 179°; C2-O4-C5-C6 125°; C8-C9-S10-O11 18°; C9-S10-N13-C14 63°; S10-N13-C14-S15 173° | 0.1 |
| 3 | C1-C2-O4-C5 -180°; C2-O4-C5-C6 124°; C8-C9-S10-O11 112°; C9-S10-N13-C14 75°; S10-N13-C14-S15 -155° | 0.9 |
| 4 | C1-C2-O4-C5 180°; C2-O4-C5-C6 57°; C8-C9-S10-O11 -156°; C9-S10-N13-C14 -63°; S10-N13-C14-S15 -174° | 2.9 |
| 5 | C1-C2-O4-C5 179°; C2-O4-C5-C6 126°; C8-C9-S10-O11 27°; C9-S10-N13-C14 -84°; S10-N13-C14-S15 -180° | 3.2 |